Computed geometry (isolated molecules, Å, at the energy minimum)

**CCO[C@]1(C(F)F)C[C@H](S[C@@H]2CC[C@H]2OC(F)(F)F)SO1, C11H15F5O3S2**

36
CCO[C@]1(C(F)F)C[C@H](S[C@@H]2CC[C@H]2OC(F)(F)F)SO1
C -1.02 -0.01 2.70
C 0.25 -0.82 2.59
O 0.86 -0.46 1.34
C 1.73 -1.38 0.76
C 3.05 -1.45 1.53
F 3.94 -2.25 0.90
F 2.85 -1.97 2.77
C 1.94 -0.92 -0.69
C 0.92 -1.67 -1.58
S -0.21 -0.66 -2.56
C -1.12 0.22 -1.28
C -2.58 -0.18 -0.99
C -2.90 1.32 -0.80
C -1.64 1.63 -1.62
O -0.93 2.77 -1.14
C 0.15 3.15 -1.83
F -0.09 3.29 -3.13
F 0.56 4.31 -1.35
F 1.16 2.28 -1.71
S 0.01 -2.75 -0.44
O 1.22 -2.70 0.72
H -1.50 -0.20 3.66
H -0.80 1.05 2.64
H -1.72 -0.28 1.91
H 0.04 -1.89 2.60
H 0.93 -0.59 3.41
H 3.48 -0.46 1.64
H 2.95 -1.18 -1.01
H 1.81 0.15 -0.75
H 1.44 -2.27 -2.32
H -0.53 0.25 -0.36
H -2.74 -0.85 -0.15
H -3.06 -0.58 -1.87
H -2.74 1.63 0.24
H -3.84 1.71 -1.16
H -1.86 1.75 -2.68

Rotational constants (GHz): 0.385, 0.171, 0.163

**CCO[C@]1(C(F)F)CC[C@H](C(=O)Oc2nsc(C)n2)C1, C12H16F2N2O3S**

36
CCO[C@]1(C(F)F)CC[C@H](C(=O)Oc2nsc(C)n2)C1
C -1.74 1.20 -1.43
C -1.00 2.01 -0.40
O 0.39 1.69 -0.54
C 1.29 2.02 0.50
C 1.40 3.53 0.63
F 2.45 3.87 1.43
F 0.29 4.05 1.22
C 2.61 1.37 0.09
C 2.35 -0.11 0.34
C 1.36 -0.15 1.54
C 0.15 -0.99 1.24
O -1.00 -0.68 1.36
O 0.53 -2.24 0.83
C -0.48 -3.04 0.38
N -0.83 -4.08 1.08
S -2.00 -4.84 0.21
C -1.94 -3.69 -1.06
C -2.79 -3.74 -2.28
N -1.04 -2.76 -0.82
C 0.97 1.31 1.82
H -1.37 1.42 -2.43
H -1.61 0.13 -1.24
H -2.80 1.43 -1.39
H -1.15 3.08 -0.56
H -1.35 1.76 0.61
H 1.53 4.02 -0.33
H 2.85 1.59 -0.94
H 3.40 1.75 0.73
H 1.89 -0.56 -0.54
H 3.26 -0.67 0.55
H 1.83 -0.60 2.41
H -3.35 -2.82 -2.37
H -3.48 -4.58 -2.25
H -2.15 -3.84 -3.16
H 1.62 1.73 2.60
H -0.06 1.42 2.14

Rotational constants (GHz): 0.736, 0.155, 0.141

**CCO[C@]1(C(F)F)CC[C@@H](C(=O)Oc2nsc(C)n2)C1, C12H16F2N2O3S**

36
CCO[C@]1(C(F)F)CC[C@@H](C(=O)Oc2nsc(C)n2)C1
C -0.98 -0.02 4.43
C -1.13 -0.56 3.03
O 0.08 -1.24 2.72
C 0.15 -1.97 1.50
C -0.46 -3.35 1.72
F -0.25 -4.14 0.64
F -1.81 -3.26 1.89
C 1.64 -2.05 1.16
C 1.95 -0.69 0.51
C 0.60 -0.09 0.10
C 0.55 0.40 -1.32
O 1.31 0.14 -2.20
O -0.55 1.20 -1.50
C -0.68 1.73 -2.75
N -1.55 1.22 -3.58
S -1.48 2.15 -4.94
C -0.27 3.18 -4.29
C 0.34 4.33 -5.01
N 0.06 2.82 -3.07
C -0.43 -1.22 0.30
H -1.87 0.53 4.72
H -0.83 -0.84 5.14
H -0.12 0.64 4.49
H -1.98 -1.24 2.96
H -1.29 0.26 2.33
H -0.04 -3.83 2.60
H 2.22 -2.24 2.05
H 1.80 -2.86 0.45
H 2.60 -0.81 -0.36
H 2.45 -0.03 1.21
H 0.33 0.74 0.74
H 0.29 5.22 -4.40
H 1.39 4.12 -5.22
H -0.17 4.51 -5.96
H -0.43 -1.90 -0.55
H -1.45 -0.87 0.45

Rotational constants (GHz): 0.637, 0.127, 0.123

**CCO[C@]1(C(F)F)CC[C@]2(S(N)(=O)=O)CCN[C@H]21, C10H18F2N2O3S**

36
CCO[C@]1(C(F)F)CC[C@]2(S(N)(=O)=O)CCN[C@H]21
C 0.51 -3.08 3.05
C 0.14 -2.85 1.61
O -0.06 -1.45 1.45
C -0.06 -0.94 0.12
C -1.14 -1.61 -0.72
F -2.27 -1.74 0.02
F -0.75 -2.87 -1.08
C 1.36 -0.96 -0.53
C 1.88 0.50 -0.56
C 0.60 1.35 -0.63
S 0.16 1.43 -2.39
N -1.23 2.31 -2.40
O 1.13 2.25 -3.03
O -0.06 0.10 -2.89
C 0.39 2.75 -0.04
C -1.07 2.68 0.51
N -1.55 1.29 0.26
C -0.29 0.56 0.31
H 1.45 -2.57 3.29
H -0.26 -2.71 3.71
H 0.64 -4.15 3.24
H 0.92 -3.21 0.94
H -0.78 -3.38 1.36
H -1.37 -1.07 -1.63
H 2.01 -1.60 0.05
H 1.30 -1.35 -1.54
H 2.39 0.75 0.37
H 2.57 0.68 -1.38
H -2.01 1.78 -2.04
H -1.38 2.68 -3.33
H 0.53 3.55 -0.76
H 1.10 2.89 0.78
H -1.72 3.39 -0.00
H -1.08 2.91 1.57
H -2.18 0.99 0.99
H 0.20 0.72 1.28

Rotational constants (GHz): 0.679, 0.294, 0.276